## Heats of reaction (calculated, isolated molecules, 298.15 K, ±3 kJ/mol)

reaction: type; ΔH (kJ/mol)
O=C=CCc1ccco1 + chlorine (ClCl) -> O=C=CCc1cc(Cl)co1 + hydrogen chloride (Cl): chlorination of the aromatic ring; -108.8
O=C=CCc1ccco1 + methane (C) -> CC=C=O + 2-methylfuran (Cc1ccco1): exchange of groups with methane; 5.9
Cc1cccnc1N + nitric acid (O[N+](=O)[O-]) -> Cc1c([N+](=O)[O-])ccnc1N + water (O): nitration of the aromatic ring with nitric acid; -111.0
Cc1cccnc1N + chlorine (ClCl) -> Nc1ncccc1CCl + hydrogen chloride (Cl): chlorination of a saturated carbon; -118.1
C=C(O)CC#CC + hydrogen ([H][H]) -> CC#CCC(C)O: hydrogenation of the C=C bond; -115.0
C=C(O)CC#CC + hydrogen chloride (Cl) -> CC#CCC(C)(O)Cl: addition of hydrogen chloride to the C=C bond; -75.7